## Isomers (computed, isolated molecules, 298.15 K)

### C12H11NO (±0.2 kcal/mol)

isomer: relative enthalpy (kcal/mol)
c1ccc([C@H]2N[C@H]2c2ccco2)cc1: 1.5
c1ccc([C@H]2N[C@@H]2c2ccco2)cc1: 0.0

### C13H25N5Si (±0.3 kcal/mol)

C[Si](C)(C)[C@@H]1CCC[C@@H](/C=N\c2nn[nH]n2)CCC1: 3.5
C[Si](C)(C)[C@@H]1CCC[C@H](/C=N\c2nn[nH]n2)CCC1: 3.1
C[Si](C)(C)[C@@H]1CCC[C@@H](/C=N/c2nn[nH]n2)CCC1: 0.2
C[Si](C)(C)[C@@H]1CCC[C@H](/C=N/c2nn[nH]n2)CCC1: 0.0

### C8H12O4 (±0.2 kcal/mol)

C=C[C@H](OC(=O)COC)[C@H]1CO1: 0.0
C=C[C@H](OC(=O)COC)[C@@H]1CO1: 0.0

### C12H13F (±0.6 kcal/mol)

C#Cc1ccc(C(C)C)c(CF)c1: 27.3
Fc1ccc(/C=C/CC2CC2)cc1: 21.4
F/C(=C\Cc1ccccc1)C1CC1: 20.7
C/C(=C/c1ccc(F)cc1)C1CC1: 19.5
FC1=CCC[C@H]1Cc1ccccc1: 0.0